## Calculated acidities of COC(=O)NC(=S)NN (isolated molecules, 298.15 K, ±0.02 eV)

ion formed: atom, deprotonation enthalpy (eV)
COC(=O)[N-]C(=S)NN: N, 14.658
COC(=O)NC(=S)[N-]N: N, 14.766
COC(=O)NC(=S)N[NH-]: N, 15.623